Conformers (computed, gas phase, atoms numbered as in the SMILES, hydrogens last, from a machine-learned potential, ±0.1 kcal/mol)

ON[C@@H]1CCCC[C@@H]2CSC[C@H]2[C@@H]1CSc1ccccn1

conformer: shape | energy above the lowest (kcal/mol)
1: H22-O1-N2-C3 -109°; O1-N2-C3-C4 -164°; C12-C13-C14-S15 152°; C13-C14-S15-C16 -95°; C14-S15-C16-C17 177° | 0.00
2: H22-O1-N2-C3 -96°; O1-N2-C3-C4 -172°; C12-C13-C14-S15 64°; C13-C14-S15-C16 79°; C14-S15-C16-C17 176°; hydrogen bond O1-H···N21 1.92 Å | 0.33
3: H22-O1-N2-C3 -121°; O1-N2-C3-C4 -60°; C12-C13-C14-S15 -50°; C13-C14-S15-C16 -102°; C14-S15-C16-C17 -178°; hydrogen bond N2-H···N21 2.10 Å | 2.28
4: H22-O1-N2-C3 -129°; O1-N2-C3-C4 -163°; C12-C13-C14-S15 -58°; C13-C14-S15-C16 177°; C14-S15-C16-C17 177° | 2.87
5: H22-O1-N2-C3 -127°; O1-N2-C3-C4 -157°; C12-C13-C14-S15 72°; C13-C14-S15-C16 -96°; C14-S15-C16-C17 179° | 3.14

ON[C@@H]1CCCC[C@H]2CSC[C@@H]2[C@@H]1CSc1ccccn1

1: H22-O1-N2-C3 122°; O1-N2-C3-C4 -68°; C12-C13-C14-S15 163°; C13-C14-S15-C16 99°; C14-S15-C16-C17 -173°; hydrogen bond N2-H···N21 2.16 Å | 0.00
2: H22-O1-N2-C3 123°; O1-N2-C3-C4 -179°; C12-C13-C14-S15 166°; C13-C14-S15-C16 -75°; C14-S15-C16-C17 170° | 1.79
3: H22-O1-N2-C3 -123°; O1-N2-C3-C4 66°; C12-C13-C14-S15 158°; C13-C14-S15-C16 104°; C14-S15-C16-C17 -179°; hydrogen bond N2-H···N21 2.23 Å | 2.29
4: H22-O1-N2-C3 124°; O1-N2-C3-C4 -70°; C12-C13-C14-S15 63°; C13-C14-S15-C16 177°; C14-S15-C16-C17 -178° | 3.03
5: H22-O1-N2-C3 -126°; O1-N2-C3-C4 -54°; C12-C13-C14-S15 158°; C13-C14-S15-C16 -75°; C14-S15-C16-C17 178° | 3.18

COc1cc(NC(C)=O)cc(Br)n1

1: C1-O2-C3-C4 -180°; C4-C5-N6-C7 -1°; C5-N6-C7-C8 -178° | 0.00
2: C1-O2-C3-C4 180°; C4-C5-N6-C7 179°; C5-N6-C7-C8 -177° | 0.31
3: C1-O2-C3-C4 1°; C4-C5-N6-C7 -1°; C5-N6-C7-C8 -178° | 3.13
4: C1-O2-C3-C4 -180°; C4-C5-N6-C7 -1°; C5-N6-C7-C8 1° | 3.20

CC(=O)O/C=C/C(=O)Cc1cccs1

1: C1-C2-O4-C5 179°; C2-O4-C5-C6 179°; C5-C6-C7-O8 179°; C6-C7-C9-C10 -72°; C7-C9-C10-C11 123° | 0.00
2: C1-C2-O4-C5 -180°; C2-O4-C5-C6 -180°; C5-C6-C7-O8 179°; C6-C7-C9-C10 75°; C7-C9-C10-C11 -122° | 0.01
3: C1-C2-O4-C5 -178°; C2-O4-C5-C6 -177°; C5-C6-C7-O8 179°; C6-C7-C9-C10 77°; C7-C9-C10-C11 49° | 0.17
4: C1-C2-O4-C5 -180°; C2-O4-C5-C6 -178°; C5-C6-C7-O8 0°; C6-C7-C9-C10 61°; C7-C9-C10-C11 66° | 0.46
5: C1-C2-O4-C5 -179°; C2-O4-C5-C6 -178°; C5-C6-C7-O8 0°; C6-C7-C9-C10 57°; C7-C9-C10-C11 62° | 0.46

CC(=O)O/C=C\C(=O)Cc1cccs1

1: C1-C2-O4-C5 -178°; C2-O4-C5-C6 177°; C5-C6-C7-O8 -179°; C6-C7-C9-C10 -77°; C7-C9-C10-C11 -24° | 0.00
2: C1-C2-O4-C5 177°; C2-O4-C5-C6 -176°; C5-C6-C7-O8 -177°; C6-C7-C9-C10 75°; C7-C9-C10-C11 -140° | 0.95
3: C1-C2-O4-C5 177°; C2-O4-C5-C6 -178°; C5-C6-C7-O8 -176°; C6-C7-C9-C10 76°; C7-C9-C10-C11 -135° | 0.96

CS(=O)(=O)/C=C\[C@@H](O)C(F)F

1: C1-S2-C5-C6 -85°; C5-C6-C7-O8 25°; C6-C7-O8-H18 -66°; C6-C7-C9-F10 62°; hydrogen bond O8-H···O4 1.81 Å | 0.00
2: C1-S2-C5-C6 91°; C5-C6-C7-O8 82°; C6-C7-O8-H18 -73°; C6-C7-C9-F10 -54°; hydrogen bond O8-H···O3 2.01 Å | 0.49
3: C1-S2-C5-C6 -103°; C5-C6-C7-O8 153°; C6-C7-O8-H18 172°; C6-C7-C9-F10 -54° | 1.15
4: C1-S2-C5-C6 99°; C5-C6-C7-O8 78°; C6-C7-O8-H18 -76°; C6-C7-C9-F10 170°; hydrogen bond O8-H···O3 2.00 Å | 1.19
5: C1-S2-C5-C6 134°; C5-C6-C7-O8 156°; C6-C7-O8-H18 176°; C6-C7-C9-F10 -54° | 2.07